# Bond dissociation enthalpy by substituent (calculated, isolated molecules, 298.15 K, from a machine-learned potential, ±0.019 eV)

substituent: molecule; product; bond dissociation enthalpy (eV)
H: CC(C)(C)CC=O; [CH2]C(C)(C)C + [CH]=O; 3.613
vinyl: C=CC(=O)CC(C)(C)C; C=C[C]=O + [CH2]C(C)(C)C; 3.603
methoxy: COC(=O)CC(C)(C)C; CO[C]=O + [CH2]C(C)(C)C; 4.067
fluoromethyl: CC(C)(C)CC(=O)CF; [CH2]C(C)(C)C + O=[C]CF; 3.695
dimethylamino: CN(C)C(=O)CC(C)(C)C; CN(C)[C]=O + [CH2]C(C)(C)C; 3.655